Calculated positions (Å) and forces (meV/Å, ±9), one bond to hydrogen stretched or pressed. Atoms in the order of the SMILES, hydrogens last

molecule	bond	relaxed length (Å)	length (Å)	force on H, away from its neighbour (meV/Å)	energy above the relaxed shape (meV)
CN(C)[C@H]1CC[C@@H](c2ccncc2)C1	C5–H22	1.087	1.414	-4444	985
COC(CC(N)=O)OC	C9–H19	1.085	1.303	-4049	539

## CN(C)[C@H]1CC[C@@H](c2ccncc2)C1

32
positions, forces
C 2.673 -2.030 0.782 -29 -7 -8
N 2.493 -1.031 -0.259 31 -7 -26
C 3.786 -0.459 -0.601 6 16 -4
C 1.563 0.004 0.163 271 173 58
C 1.298 1.046 -0.928 2521 2517 -112
C -0.071 1.662 -0.590 147 200 5
C -0.710 0.738 0.479 32 0 36
C -2.172 0.470 0.260 -2 17 3
C -3.128 0.808 1.212 -19 6 8
C -4.473 0.554 0.955 31 -1 -1
N -4.921 -0.006 -0.169 -7 -8 6
C -3.998 -0.333 -1.080 21 11 17
C -2.638 -0.119 -0.915 -24 -8 -12
C 0.164 -0.523 0.465 -51 10 -93
H 3.036 -1.589 1.724 3 2 5
H 3.401 -2.768 0.448 -11 7 1
H 1.736 -2.545 0.980 12 4 1
H 3.687 0.228 -1.437 5 -4 15
H 4.238 0.083 0.246 -13 1 -11
H 4.465 -1.256 -0.895 14 -42 4
H 1.950 0.516 1.065 -23 -10 5
H 2.317 2.022 -1.020 -3206 -3068 240
H 1.257 0.517 -1.882 241 215 -53
H -0.703 1.723 -1.475 36 -10 -27
H 0.025 2.674 -0.201 -21 -10 -7
H -0.602 1.211 1.458 7 -9 -22
H -2.836 1.269 2.146 1 -4 -12
H -5.224 0.817 1.689 3 -4 -6
H -4.370 -0.788 -1.989 -4 -3 -1
H -1.953 -0.409 -1.701 4 -1 -11
H -0.134 -1.190 -0.350 -2 11 20
H 0.087 -1.075 1.400 25 9 -18

## COC(CC(N)=O)OC

20
positions, forces
C -1.434 -1.766 0.339 -26 -30 17
O -0.462 -0.764 0.593 23 20 -5
C -0.196 0.030 -0.542 -19 25 102
C 0.700 1.175 -0.096 0 5 -10
C -0.004 2.261 0.700 15 6 0
N -0.832 1.822 1.679 -2 -69 -1
O 0.185 3.441 0.474 3 7 -8
O 0.346 -0.723 -1.588 194 -173 -148
C 1.623 -1.281 -1.319 486 -2210 -2606
H -1.081 -2.474 -0.408 5 -5 -8
H -2.367 -1.317 -0.010 -1 2 4
H -1.608 -2.281 1.280 5 11 -20
H -1.139 0.409 -0.947 12 -8 -17
H 1.126 1.657 -0.971 -3 3 0
H 1.512 0.776 0.514 0 1 4
H -1.283 2.503 2.259 -14 25 14
H -0.941 0.837 1.845 4 28 -3
H 2.399 -0.514 -1.308 33 -110 -181
H 1.866 -2.118 -2.287 -725 2597 3021
H 1.629 -1.814 -0.367 7 -127 -157